Computed conformers (isolated molecules, atoms numbered as in the SMILES, hydrogens last, from a machine-learned potential, ±0.004 eV):

**C[C@@H](CC1CC1)OP(=O)(O)O**

conformer	shape	energy above the lowest (eV)
1	C1-C2-C3-C4 -175°; C2-C3-C4-C5 154°; C1-C2-O7-P8 113°; C2-O7-P8-O9 61°; O7-P8-O10-H23 155°	0.000
2	C1-C2-C3-C4 -67°; C2-C3-C4-C5 161°; C1-C2-O7-P8 141°; C2-O7-P8-O9 51°; O7-P8-O10-H23 -104°	0.020
3	C1-C2-C3-C4 -66°; C2-C3-C4-C5 91°; C1-C2-O7-P8 118°; C2-O7-P8-O9 -54°; O7-P8-O10-H23 -157°	0.027
4	C1-C2-C3-C4 -175°; C2-C3-C4-C5 -86°; C1-C2-O7-P8 113°; C2-O7-P8-O9 174°; O7-P8-O10-H23 84°	0.040
5	C1-C2-C3-C4 -65°; C2-C3-C4-C5 -148°; C1-C2-O7-P8 100°; C2-O7-P8-O9 -52°; O7-P8-O10-H23 -151°	0.045

**C[C@@H](CC1CC1)OS(C)(=O)=O**

conformer	shape	energy above the lowest (eV)
1	C1-C2-C3-C4 -175°; C2-C3-C4-C5 84°; C1-C2-O7-S8 104°; C2-O7-S8-C9 -172°	0.000
2	C1-C2-C3-C4 -68°; C2-C3-C4-C5 -77°; C1-C2-O7-S8 136°; C2-O7-S8-C9 176°	0.012
3	C1-C2-C3-C4 -68°; C2-C3-C4-C5 -78°; C1-C2-O7-S8 141°; C2-O7-S8-C9 -83°	0.013
4	C1-C2-C3-C4 -177°; C2-C3-C4-C5 -159°; C1-C2-O7-S8 105°; C2-O7-S8-C9 180°	0.014
5	C1-C2-C3-C4 -67°; C2-C3-C4-C5 89°; C1-C2-O7-S8 115°; C2-O7-S8-C9 -180°	0.033

**C[C@@H](CC1CC1)[N+](=O)[O-]**

conformer	shape	energy above the lowest (eV)
1	C1-C2-C3-C4 -178°; C2-C3-C4-C5 -86°; C1-C2-N7-O8 119°	0.000
2	C1-C2-C3-C4 61°; C2-C3-C4-C5 155°; C1-C2-N7-O8 -14°	0.038
3	C1-C2-C3-C4 -66°; C2-C3-C4-C5 -77°; C1-C2-N7-O8 143°	0.041
4	C1-C2-C3-C4 60°; C2-C3-C4-C5 -160°; C1-C2-N7-O8 -19°	0.059

**C[C@@H](CC=O)P(=O)(O)O**

conformer	shape	energy above the lowest (eV)
1	C1-C2-C3-C4 66°; C2-C3-C4-O5 11°; C1-C2-P6-O7 -170°; C2-P6-O8-H17 120°; C2-P6-O9-H18 -53°; hydrogen bond O9-H···O5 1.86 Å	0.000
2	C1-C2-C3-C4 -174°; C2-C3-C4-O5 -7°; C1-C2-P6-O7 30°; C2-P6-O8-H17 149°; C2-P6-O9-H18 40°; hydrogen bond O9-H···O5 1.79 Å	0.043
3	C1-C2-C3-C4 66°; C2-C3-C4-O5 12°; C1-C2-P6-O7 76°; C2-P6-O8-H17 -42°; C2-P6-O9-H18 -150°; hydrogen bond O8-H···O5 1.80 Å	0.050
4	C1-C2-C3-C4 -72°; C2-C3-C4-O5 -8°; C1-C2-P6-O7 54°; C2-P6-O8-H17 142°; C2-P6-O9-H18 -137°	0.113

**C[C@@H](CCN)C(=O)OO**

conformer	shape	energy above the lowest (eV)
1	C1-C2-C3-C4 54°; C2-C3-C4-N5 53°; C3-C4-N5-H18 66°; C1-C2-C6-O7 16°; C2-C6-O8-O9 -178°; hydrogen bond O9-H···O7 1.81 Å	0.000
2	C1-C2-C3-C4 -60°; C2-C3-C4-N5 -56°; C3-C4-N5-H18 177°; C1-C2-C6-O7 -41°; C2-C6-O8-O9 177°; hydrogen bond O9-H···O7 1.83 Å	0.010
3	C1-C2-C3-C4 177°; C2-C3-C4-N5 55°; C3-C4-N5-H18 162°; C1-C2-C6-O7 141°; C2-C6-O8-O9 -176°; hydrogen bond O9-H···O7 1.83 Å	0.011
4	C1-C2-C3-C4 178°; C2-C3-C4-N5 59°; C3-C4-N5-H18 52°; C1-C2-C6-O7 -52°; C2-C6-O8-O9 178°; hydrogen bond O9-H···O7 1.84 Å	0.013

**C[C@@H](CCN)C(N)=O**

conformer	shape	energy above the lowest (eV)
1	C1-C2-C3-C4 176°; C2-C3-C4-N5 52°; C3-C4-N5-H17 58°; C1-C2-C6-N7 145°; C2-C6-N7-H19 169°; hydrogen bond N7-H···N5 2.26 Å	0.000
2	C1-C2-C3-C4 -175°; C2-C3-C4-N5 -179°; C3-C4-N5-H17 63°; C1-C2-C6-N7 105°; C2-C6-N7-H19 -174°	0.120
3	C1-C2-C3-C4 84°; C2-C3-C4-N5 -57°; C3-C4-N5-H17 -174°; C1-C2-C6-N7 -45°; C2-C6-N7-H19 -172°; hydrogen bond N7-H···N5 2.17 Å	0.132
4	C1-C2-C3-C4 -66°; C2-C3-C4-N5 -61°; C3-C4-N5-H17 175°; C1-C2-C6-N7 127°; C2-C6-N7-H19 -179°	0.133
5	C1-C2-C3-C4 -171°; C2-C3-C4-N5 -73°; C3-C4-N5-H17 -163°; C1-C2-C6-N7 -45°; C2-C6-N7-H19 -15°; hydrogen bond N5-H···O8 2.23 Å	0.149